Reaction enthalpies from bond strengths, calculated (isolated molecules, 298.15 K, bond dissociation enthalpies in kcal/mol, from a machine-learned potential, ±0.5 kcal/mol)

N#Cc1coc(CN)n1 + CCl → C + N#Cc1coc(C(N)Cl)n1; broken H-C in N#Cc1coc(CN)n1 78.6, C-Cl in CCl 83.6; formed H-C in C 104.7, C-Cl in N#Cc1coc(C(N)Cl)n1 64.1; ΔH 162.2 - 168.8 = -6.6 kcal/mol

N#Cc1coc(Cc2ccccc2)n1 + ClCl → Cl + N#Cc1coc(C(Cl)c2ccccc2)n1; broken H-C in N#Cc1coc(Cc2ccccc2)n1 80.5, Cl-Cl in ClCl 57.8; formed H-Cl in Cl 103.0, C-Cl in N#Cc1coc(C(Cl)c2ccccc2)n1 60.1; ΔH 138.3 - 163.1 = -24.8 kcal/mol

N#Cc1coc(F)n1 + OO → N#CO + Oc1coc(F)n1; broken C-C in N#Cc1coc(F)n1 136.4, O-O in OO 50.1; formed C-O in N#CO 117.6, C-O in Oc1coc(F)n1 118.5; ΔH 186.5 - 236.1 = -49.6 kcal/mol